Vibrations, calculated (gas phase, harmonic)

**O=C(O)/C=C/C=C/C=C/C1CC1, C10H12O2**

Frequencies (harmonic, cm-1): 35, 43, 52, 74, 129, 151, 163, 233, 250, 273, 337, 377, 439, 492, 519, 601, 608, 661, 738, 781, 813, 827, 848, 871, 903, 921, 953, 957, 996, 1024, 1037, 1051, 1082, 1109, 1132, 1137, 1173, 1195, 1205, 1227, 1234, 1274, 1311, 1325, 1331, 1352, 1403, 1415, 1473, 1515, 1640, 1676, 1695, 1792, 3134, 3145, 3147, 3152, 3154, 3159, 3162, 3167, 3200, 3236, 3249, 3777
Zero-point energy: 517.6 kJ/mol
Entropy at 298.15 K (vibrations below 60 cm^-1 counted as 60): 468.2 J/(mol K)
Rotational constants (GHz): 4.701, 0.215, 0.209

**O=C(O)/C=C/C=C\C=C\C1CC1, C10H12O2**

Frequencies (harmonic, cm-1): 32, 40, 51, 96, 128, 141, 183, 196, 250, 294, 362, 367, 470, 490, 558, 606, 653, 659, 733, 781, 798, 829, 836, 869, 887, 918, 959, 964, 1001, 1022, 1025, 1050, 1053, 1084, 1118, 1134, 1148, 1194, 1204, 1229, 1248, 1274, 1298, 1320, 1350, 1383, 1413, 1458, 1473, 1515, 1624, 1676, 1690, 1792, 3131, 3148, 3152, 3154, 3159, 3173, 3177, 3191, 3201, 3236, 3249, 3775
Zero-point energy: 518.4 kJ/mol
Entropy at 298.15 K (vibrations below 60 cm^-1 counted as 60): 466.8 J/(mol K)
Rotational constants (GHz): 1.950, 0.302, 0.267

**FC(F)C1=NCCO1, C4H5F2NO**

Frequencies (harmonic, cm-1): 50, 77, 145, 206, 362, 389, 592, 722, 741, 790, 844, 928, 986, 1014, 1028, 1114, 1129, 1144, 1225, 1260, 1297, 1349, 1386, 1391, 1440, 1510, 1536, 1737, 3074, 3084, 3121, 3142, 3149
Zero-point energy: 251.0 kJ/mol
Entropy at 298.15 K (vibrations below 60 cm^-1 counted as 60): 359.4 J/(mol K)
Rotational constants (GHz): 4.509, 1.381, 1.322

**CP(C)C/N=C/c1ccc([N+](=O)[O-])cc1, C10H13N2O2P**

Frequencies (harmonic, cm-1): 23, 37, 46, 56, 78, 119, 167, 180, 194, 229, 240, 248, 271, 296, 334, 396, 419, 421, 495, 521, 543, 638, 658, 692, 699, 726, 729, 767, 784, 836, 852, 854, 876, 885, 914, 947, 968, 979, 993, 1009, 1032, 1058, 1118, 1132, 1189, 1228, 1248, 1269, 1314, 1321, 1329, 1345, 1384, 1396, 1442, 1463, 1467, 1470, 1480, 1482, 1532, 1584, 1648, 1649, 1688, 2982, 3010, 3029, 3037, 3082, 3117, 3123, 3125, 3133, 3184, 3211, 3235, 3237
Zero-point energy: 573.6 kJ/mol
Entropy at 298.15 K (vibrations below 60 cm^-1 counted as 60): 526.8 J/(mol K)
Rotational constants (GHz): 1.551, 0.188, 0.181

**CP(C)C/N=C\c1ccc([N+](=O)[O-])cc1, C10H13N2O2P**

Frequencies (harmonic, cm-1): 28, 40, 52, 63, 76, 122, 152, 180, 197, 204, 243, 259, 281, 317, 349, 377, 420, 448, 522, 541, 557, 636, 682, 688, 716, 726, 737, 766, 821, 832, 852, 860, 871, 879, 901, 942, 963, 972, 992, 1005, 1016, 1035, 1123, 1133, 1202, 1210, 1237, 1260, 1317, 1322, 1332, 1344, 1386, 1404, 1443, 1465, 1466, 1476, 1479, 1493, 1532, 1584, 1646, 1650, 1683, 3004, 3026, 3030, 3067, 3098, 3114, 3117, 3126, 3140, 3187, 3187, 3234, 3236
Zero-point energy: 574.6 kJ/mol
Entropy at 298.15 K (vibrations below 60 cm^-1 counted as 60): 525.5 J/(mol K)
Rotational constants (GHz): 1.231, 0.227, 0.199